Conformers, computed (isolated molecules, atoms numbered as in the SMILES, hydrogens last, machine-learned potential, ±0.1 kcal/mol)

**N/C=C/C=C/C=C\Br**

| conformer | shape | energy above the lowest (kcal/mol) |
| --- | --- | --- |
| 1 | H9-N1-C2-C3 -153°; C2-C3-C4-C5 -179°; C4-C5-C6-C7 -180° | 0.00 |
| 2 | H9-N1-C2-C3 -149°; C2-C3-C4-C5 25°; C4-C5-C6-C7 179° | 3.03 |
| 3 | H9-N1-C2-C3 19°; C2-C3-C4-C5 179°; C4-C5-C6-C7 -10° | 4.02 |

**N/C=C/C=C\C=C/Br**

| conformer | shape | energy above the lowest (kcal/mol) |
| --- | --- | --- |
| 1 | H9-N1-C2-C3 -18°; C2-C3-C4-C5 -180°; C4-C5-C6-C7 179° | 0.00 |
| 2 | H9-N1-C2-C3 149°; C2-C3-C4-C5 -37°; C4-C5-C6-C7 171° | 3.04 |
| 3 | H9-N1-C2-C3 -153°; C2-C3-C4-C5 -179°; C4-C5-C6-C7 56° | 3.81 |

**CC(=O)O[C@@H]1C(=O)OC[C@@H]1c1ccc(Cl)cc1**

| conformer | shape | energy above the lowest (kcal/mol) |
| --- | --- | --- |
| 1 | C1-C2-O4-C5 -178°; C2-O4-C5-C6 -171°; C9-C10-C11-C12 145° | 0.00 |
| 2 | C1-C2-O4-C5 174°; C2-O4-C5-C6 -96°; C9-C10-C11-C12 -32° | 1.75 |
| 3 | C1-C2-O4-C5 -179°; C2-O4-C5-C6 -135°; C9-C10-C11-C12 11° | 2.19 |
| 4 | C1-C2-O4-C5 -178°; C2-O4-C5-C6 -134°; C9-C10-C11-C12 13° | 2.20 |